Calculated enthalpies of isomers (isolated molecules, 298.15 K)

C7H11N (±0.18 kcal/mol)

{"isomer": "C#C[C@@H]1C[C@H]1N(C)C", "enthalpy_above_the_lowest_of_these_kcal_per_mol": 0.0}
{"isomer": "C#C[C@@H]1C[C@@H]1N(C)C", "enthalpy_above_the_lowest_of_these_kcal_per_mol": 1.1}

C4H8FNO (±0.3 kcal/mol)

{"isomer": "CC(=O)CNCF", "enthalpy_above_the_lowest_of_these_kcal_per_mol": 0.0}
{"isomer": "C=C[C@@](N)(O)CF", "enthalpy_above_the_lowest_of_these_kcal_per_mol": 9.7}
{"isomer": "COC/C=N/CF", "enthalpy_above_the_lowest_of_these_kcal_per_mol": 25.4}
{"isomer": "COC/N=C/CF", "enthalpy_above_the_lowest_of_these_kcal_per_mol": 27.3}
{"isomer": "COC[C@@H]1N[C@H]1F", "enthalpy_above_the_lowest_of_these_kcal_per_mol": 36.4}

C6H11NOS (±0.4 kcal/mol)

{"isomer": "NC(=O)[C@@H]1CC[C@H](S)C1", "enthalpy_above_the_lowest_of_these_kcal_per_mol": 0.0}
{"isomer": "CS[C@@H]1CC[C@H]1C(N)=O", "enthalpy_above_the_lowest_of_these_kcal_per_mol": 18.8}
{"isomer": "CS[C@@H]1C[C@H]1NC(C)=O", "enthalpy_above_the_lowest_of_these_kcal_per_mol": 26.6}
{"isomer": "C[S@@](=O)C1=CCC[C@@H]1N", "enthalpy_above_the_lowest_of_these_kcal_per_mol": 45.2}
{"isomer": "C[S@@](=O)/C=C(\\N)C1CC1", "enthalpy_above_the_lowest_of_these_kcal_per_mol": 58.2}
{"isomer": "C[S@@](=O)/C(=C\\N)C1CC1", "enthalpy_above_the_lowest_of_these_kcal_per_mol": 60.8}
{"isomer": "C[S@@](=O)/C=C/[C@@H]1C[C@H]1N", "enthalpy_above_the_lowest_of_these_kcal_per_mol": 67.1}
{"isomer": "CN(C)C1=C[C@@H]1[S@](C)=O", "enthalpy_above_the_lowest_of_these_kcal_per_mol": 93.8}

C5H5NO3 (±0.4 kcal/mol)

{"isomer": "N#CCC(=O)CC(=O)O", "enthalpy_above_the_lowest_of_these_kcal_per_mol": 0.0}
{"isomer": "N#CCCC(=O)C(=O)O", "enthalpy_above_the_lowest_of_these_kcal_per_mol": 3.4}
{"isomer": "O=C/N=C/C=C/C(=O)O", "enthalpy_above_the_lowest_of_these_kcal_per_mol": 17.2}
{"isomer": "N#CCC(=O)OCC=O", "enthalpy_above_the_lowest_of_these_kcal_per_mol": 17.5}
{"isomer": "N#CCOC(=O)CC=O", "enthalpy_above_the_lowest_of_these_kcal_per_mol": 19.7}
{"isomer": "N#C/C(O)=C/C(=O)CO", "enthalpy_above_the_lowest_of_these_kcal_per_mol": 23.4}
{"isomer": "C#C/C=N/OC(=O)CO", "enthalpy_above_the_lowest_of_these_kcal_per_mol": 85.9}
{"isomer": "O=C/C=C/C=C/[N+](=O)[O-]", "enthalpy_above_the_lowest_of_these_kcal_per_mol": 95.1}
{"isomer": "O=CCC#CC[N+](=O)[O-]", "enthalpy_above_the_lowest_of_these_kcal_per_mol": 115.8}
{"isomer": "C#C[C@@H](O)/C=C/[N+](=O)[O-]", "enthalpy_above_the_lowest_of_these_kcal_per_mol": 126.9}
{"isomer": "C#C/C=C\\OC[N+](=O)[O-]", "enthalpy_above_the_lowest_of_these_kcal_per_mol": 129.4}
{"isomer": "C#CC/C=C/O[N+](=O)[O-]", "enthalpy_above_the_lowest_of_these_kcal_per_mol": 150.0}